Bond lengths and angles of O=[N+]([O-])c1c[nH]c(CCO)n1 (calculated, isolated molecules, atoms numbered as in the SMILES, hydrogens last):

| bond | length (Å) |
| --- | --- |
| O1=N2 | 1.217 |
| N2-O3 | 1.229 |
| N2-C4 | 1.439 |
| C4:C5 | 1.366 |
| C5:N6 | 1.364 |
| N6:C7 | 1.366 |
| C7-C8 | 1.490 |
| C8-C9 | 1.515 |
| C9-O10 | 1.430 |
| C7:N11 | 1.314 |
| N11:C4 | 1.360 |
| C5-H12 | 1.073 |
| N6-H13 | 1.007 |
| C8-H14 | 1.092 |
| C8-H15 | 1.088 |
| C9-H16 | 1.091 |
| C9-H17 | 1.092 |
| O10-H18 | 0.958 |

| angle | value (degrees) |
| --- | --- |
| O1-N2-O3 | 125.5 |
| O1-N2-C4 | 118.4 |
| O3-N2-C4 | 116.1 |
| N2-C4-C5 | 124.9 |
| N2-C4-N11 | 122.4 |
| C5-C4-N11 | 112.7 |
| C4-C5-N6 | 103.7 |
| C5-N6-C7 | 108.0 |
| N6-C7-C8 | 122.9 |
| N6-C7-N11 | 111.4 |
| C8-C7-N11 | 125.7 |
| C7-C8-C9 | 113.3 |
| C8-C9-O10 | 107.7 |
| C7-N11-C4 | 104.2 |